Bond lengths and angles of NC(=O)[C@@H]1C[C@@H](Br)OC1=O (computed, gas phase, atoms numbered as in the SMILES, hydrogens last)

{"bond": "N1-C2", "length_angstrom": 1.352}
{"bond": "C2=O3", "length_angstrom": 1.214}
{"bond": "C2-C4", "length_angstrom": 1.526}
{"bond": "C4-C5", "length_angstrom": 1.519}
{"bond": "C5-C6", "length_angstrom": 1.517}
{"bond": "C6-Br7", "length_angstrom": 1.959}
{"bond": "C6-O8", "length_angstrom": 1.410}
{"bond": "O8-C9", "length_angstrom": 1.362}
{"bond": "C9=O10", "length_angstrom": 1.196}
{"bond": "C9-C4", "length_angstrom": 1.518}

{"angle": "N1-C2-O3", "value_degrees": 124.5}
{"angle": "N1-C2-C4", "value_degrees": 115.0}
{"angle": "O3-C2-C4", "value_degrees": 120.4}
{"angle": "C2-C4-C5", "value_degrees": 113.8}
{"angle": "C2-C4-C9", "value_degrees": 115.0}
{"angle": "C5-C4-C9", "value_degrees": 103.1}
{"angle": "C4-C5-C6", "value_degrees": 101.6}
{"angle": "C5-C6-Br7", "value_degrees": 111.1}
{"angle": "C5-C6-O8", "value_degrees": 106.2}
{"angle": "Br7-C6-O8", "value_degrees": 109.1}
{"angle": "C6-O8-C9", "value_degrees": 110.1}
{"angle": "O8-C9-O10", "value_degrees": 121.9}
{"angle": "O8-C9-C4", "value_degrees": 109.2}
{"angle": "O10-C9-C4", "value_degrees": 128.9}